**Bonds broken and formed, computed (gas phase, 298.15 K, bond dissociation enthalpies in kJ/mol, ±1.8 kJ/mol)**

C=NCC1CO1 + N → NCC1CO1 + C=N; broken C-N in C=NCC1CO1 296.8, N-H in N 448.6; formed C-N in NCC1CO1 351.4, N-H in C=N 367.5; ΔH 745.4 - 718.9 = 26.5 kJ/mol